# Bond dissociation enthalpies of NC(=O)c1ccc(N[N+](=O)[O-])cc1 (calculated, gas phase, 298.15 K, machine-learned potential, ±0.02 eV)

{"bond": "C-H", "radicals_formed": "NC(=O)c1c[c]c(N[N+](=O)[O-])cc1 + [H] (hydrogen atom)", "bond_dissociation_enthalpy_ev": 4.950}
{"bond": "C-H", "radicals_formed": "NC(=O)c1[c]cc(N[N+](=O)[O-])cc1 + [H] (hydrogen atom)", "bond_dissociation_enthalpy_ev": 4.827}
{"bond": "N-H", "radicals_formed": "[NH]C(=O)c1ccc(N[N+](=O)[O-])cc1 + [H] (hydrogen atom)", "bond_dissociation_enthalpy_ev": 4.800}
{"bond": "C-N", "radicals_formed": "NC(=O)c1cc[c]cc1 + [NH][N+](=O)[O-]", "bond_dissociation_enthalpy_ev": 4.446}
{"bond": "C-C", "radicals_formed": "N[C]=O + O=[N+]([O-])Nc1cc[c]cc1", "bond_dissociation_enthalpy_ev": 4.382}
{"bond": "C-N", "radicals_formed": "[NH2] (amino radical) + O=[C]c1ccc(N[N+](=O)[O-])cc1", "bond_dissociation_enthalpy_ev": 4.277}
{"bond": "N-H", "radicals_formed": "NC(=O)c1ccc([N][N+](=O)[O-])cc1 + [H] (hydrogen atom)", "bond_dissociation_enthalpy_ev": 3.835}
{"bond": "N-N", "radicals_formed": "[NH]c1ccc(C(N)=O)cc1 + O=[N+][O-]", "bond_dissociation_enthalpy_ev": 1.492}